Calculated tautomers (gas phase, 298.15 K, machine-learned potential, ±0.6 kcal/mol):

tautomer A,tautomer B,ΔH (A to B) (kcal/mol),ΔG (A to B) (kcal/mol)
C=C(O)c1cc2ccc(C(F)(F)F)cc2o1,CC(=O)c1cc2ccc(C(F)(F)F)cc2o1,-10.5,-11.1
C=C(O)c1cc2ccc(C)cc2o1,CC(=O)c1cc2ccc(C)cc2o1,-11.2,-11.8